# Bond strengths (computed, gas phase, 298.15 K, some bonds left out, ±0.5 kcal/mol)

## CSc1ncnnc1P(CCSc1cn[nH]n1)C(O)F

bond: radicals formed | bond dissociation enthalpy (kcal/mol)
C-H: CSc1ncnnc1P(CCSc1[c]n[nH]n1)C(O)F + hydrogen atom ([H]) | 120.6
C-H: CSc1n[c]nnc1P(CCSc1cn[nH]n1)C(O)F + hydrogen atom ([H]) | 109.8
C-F: CSc1ncnnc1P([CH]O)CCSc1cn[nH]n1 + fluorine atom ([F]) | 107.6
C-O: CSc1ncnnc1P([CH]F)CCSc1cn[nH]n1 + hydroxyl radical ([OH]) | 99.8
N-H: CSc1ncnnc1P(CCSC1=N[N]N=C1)C(O)F + hydrogen atom ([H]) | 98.2
C-H: CSc1ncnnc1P([CH]CSc1cn[nH]n1)C(O)F + hydrogen atom ([H]) | 96.4
C-H: [CH2]Sc1ncnnc1P(CCSc1cn[nH]n1)C(O)F + hydrogen atom ([H]) | 95.3
C-S: CSc1ncnnc1P(CC[S])C(O)F + [c]1cn[nH]n1 | 94.4
C-H: CSc1ncnnc1P(CCSc1cn[nH]n1)[C](O)F + hydrogen atom ([H]) | 94.0
C-H: CSc1ncnnc1P(C[CH]Sc1cn[nH]n1)C(O)F + hydrogen atom ([H]) | 91.7
C-S: C[S] + OC(F)P(CCSc1cn[nH]n1)c1[c]ncnn1 | 83.3
C-P: CSc1[c]nncn1 + OC(F)[P]CCSc1cn[nH]n1 | 81.8
C-C: [CH2]P(c1nncnc1SC)C(O)F + [CH2]Sc1cn[nH]n1 | 81.0
C-S: methyl radical ([CH3]) + OC(F)P(CCSc1cn[nH]n1)c1nncnc1[S] | 73.3
C-P: CSc1ncnnc1[P]C(O)F + [CH2]CSc1cn[nH]n1 | 71.7
C-S: [CH2]CP(c1nncnc1SC)C(O)F + [S]c1cn[nH]n1 | 67.9
C-P: CSc1ncnnc1[P]CCSc1cn[nH]n1 + O[CH]F | 66.9

## CSc1ncns1

C-H: CSc1n[c]ns1 + hydrogen atom ([H]) | 113.0
C-H: [CH2]Sc1ncns1 + hydrogen atom ([H]) | 96.0
C-S: C[S] + [c]1ncns1 | 89.2
C-S: methyl radical ([CH3]) + [S]c1ncns1 | 72.4

## CSc1ncon1

C-H: CSc1n[c]on1 + hydrogen atom ([H]) | 118.8
C-H: [CH2]Sc1ncon1 + hydrogen atom ([H]) | 96.3
C-S: C[S] + [c]1ncon1 | 94.1
C-S: methyl radical ([CH3]) + [S]c1ncon1 | 75.0

## CSc1ncsc1C

C-C: CSc1[c]scn1 + methyl radical ([CH3]) | 110.8
C-H: CSc1n[c]sc1C + hydrogen atom ([H]) | 110.6
C-H: [CH2]Sc1ncsc1C + hydrogen atom ([H]) | 94.6
C-S: C[S] + Cc1[c]ncs1 | 88.7
C-H: [CH2]c1scnc1SC + hydrogen atom ([H]) | 85.7

## CSc1ncsc1CNc1nsc(N(C)C)c1Sc1cnoc1

C-H: CSc1ncsc1CNc1nsc(N(C)C)c1Sc1[c]onc1 + hydrogen atom ([H]) | 119.3
C-H: CSc1ncsc1CNc1nsc(N(C)C)c1Sc1[c]noc1 + hydrogen atom ([H]) | 118.6
C-H: CSc1n[c]sc1CNc1nsc(N(C)C)c1Sc1cnoc1 + hydrogen atom ([H]) | 111.1
C-N: CSc1ncsc1C[NH] + CN(C)c1sn[c]c1Sc1cnoc1 | 108.6
C-C: CSc1[c]scn1 + [CH2]Nc1nsc(N(C)C)c1Sc1cnoc1 | 104.8
C-N: CSc1ncsc1CNc1ns[c]c1Sc1cnoc1 + C[N]C | 101.5
C-H: [CH2]Sc1ncsc1CNc1nsc(N(C)C)c1Sc1cnoc1 + hydrogen atom ([H]) | 95.1
N-H: CSc1ncsc1C[N]c1nsc(N(C)C)c1Sc1cnoc1 + hydrogen atom ([H]) | 93.0
C-H: [CH2]N(C)c1snc(NCc2scnc2SC)c1Sc1cnoc1 + hydrogen atom ([H]) | 90.4
C-S: C[S] + CN(C)c1snc(NCc2[c]ncs2)c1Sc1cnoc1 | 88.1
C-S: CSc1ncsc1CNc1[c]c(N(C)C)sn1 + [S]c1cnoc1 | 84.5
C-S: CSc1ncsc1CNc1nsc(N(C)C)c1[S] + [c]1cnoc1 | 79.0
C-H: CSc1ncsc1[CH]Nc1nsc(N(C)C)c1Sc1cnoc1 + hydrogen atom ([H]) | 78.4
C-N: C[N]c1snc(NCc2scnc2SC)c1Sc1cnoc1 + methyl radical ([CH3]) | 68.3
C-S: methyl radical ([CH3]) + CN(C)c1snc(NCc2scnc2[S])c1Sc1cnoc1 | 66.7
C-N: [CH2]c1scnc1SC + CN(C)c1snc([NH])c1Sc1cnoc1 | 66.0

## CSc1nn(C(N)=O)c(C(=O)Oc2ccccc2)c1S

N-H: CSc1nn(C([NH])=O)c(C(=O)Oc2ccccc2)c1S + hydrogen atom ([H]) | 115.0
C-H: CSc1nn(C(N)=O)c(C(=O)Oc2[c]cccc2)c1S + hydrogen atom ([H]) | 114.8
C-H: CSc1nn(C(N)=O)c(C(=O)Oc2cc[c]cc2)c1S + hydrogen atom ([H]) | 113.3
C-H: CSc1nn(C(N)=O)c(C(=O)Oc2c[c]ccc2)c1S + hydrogen atom ([H]) | 112.9
C-N: CSc1nn([C]=O)c(C(=O)Oc2ccccc2)c1S + amino radical ([NH2]) | 104.6
C-O: CSc1nn(C(N)=O)c(C([O])=O)c1S + phenyl radical ([c]1ccccc1) | 98.1
C-S: CSc1[c]c(C(=O)Oc2ccccc2)n(C(N)=O)n1 + sulfanyl radical ([SH]) | 97.2
C-H: [CH2]Sc1nn(C(N)=O)c(C(=O)Oc2ccccc2)c1S + hydrogen atom ([H]) | 95.5
C-S: C[S] + NC(=O)n1n[c]c(S)c1C(=O)Oc1ccccc1 | 93.2
C-N: CSC1=N[N]C(C(=O)Oc2ccccc2)=C1S + N[C]=O | 79.9
S-H: CSc1nn(C(N)=O)c(C(=O)Oc2ccccc2)c1[S] + hydrogen atom ([H]) | 78.6
C-S: methyl radical ([CH3]) + NC(=O)n1nc([S])c(S)c1C(=O)Oc1ccccc1 | 68.9

## CSc1nnc(C#CN)o1

C-C: CSc1nn[c]o1 + [C]#CN | 132.1
C-N: [C]#Cc1nnc(SC)o1 + amino radical ([NH2]) | 121.8
C-H: [CH2]Sc1nnc(C#CN)o1 + hydrogen atom ([H]) | 96.6
C-S: C[S] + NC#Cc1nn[c]o1 | 95.3
N-H: CSc1nnc(C#C[NH])o1 + hydrogen atom ([H]) | 83.0

## CSc1nnc(F)[nH]1

C-F: CSc1nn[c][nH]1 + fluorine atom ([F]) | 128.5
C-H: [CH2]Sc1nnc(F)[nH]1 + hydrogen atom ([H]) | 96.6
C-S: C[S] + Fc1nn[c][nH]1 | 93.5
N-H: CSC1=NN=C(F)[N]1 + hydrogen atom ([H]) | 86.5
C-S: methyl radical ([CH3]) + Fc1nnc([S])[nH]1 | 67.8